## Heats of reaction, calculated (gas phase, 298.15 K, ±0.7 kcal/mol)

reaction: ΔH (kcal/mol); Gibbs energy of reaction (kcal/mol)
C=CC(CO)OCC=Cc1cccs1 + nitric acid (O[N+](=O)[O-]) = C=CC(CO)OCC=Cc1cc([N+](=O)[O-])cs1 + water (O): -29.2; -27.8
COC(CNC(C)=O)(OC)C(C)C + water (O) = acetic acid (CC(=O)O) + COC(CN)(OC)C(C)C: 7.4; 5.7
NC(N)C(=O)NCCO + chlorine (ClCl) = NC(N)C(=O)NCC(O)Cl + hydrogen chloride (Cl): -34.3; -34.2
COC=COC(F)(F)F + chlorine (ClCl) = FC(F)(F)OC=COCCl + hydrogen chloride (Cl): -30.0; -29.5
ClCCc1ccc(Cl)cc1 + nitric acid (O[N+](=O)[O-]) = O=[N+]([O-])c1cc(CCCl)ccc1Cl + water (O): -22.9; -21.5
NCCCCCCC(=O)O + methanol (CO) = COC(=O)CCCCCCN + water (O): -4.9; -3.6